## Calculated acidities (gas phase, 298.15 K, from a machine-learned potential, ±2 kJ/mol)

### CC(C)c1ccncc1O

| ion formed | atom | deprotonation enthalpy (kJ/mol) |
| --- | --- | --- |
| CC(C)c1ccncc1[O-] | O | 1428 |

### CC(C)c1ccncc1S

| ion formed | atom | deprotonation enthalpy (kJ/mol) |
| --- | --- | --- |
| CC(C)c1ccncc1[S-] | S | 1390 |

### CC(C)c1ccncc1S(C)(=O)=O

| ion formed | atom | deprotonation enthalpy (kJ/mol) |
| --- | --- | --- |
| [CH2-]S(=O)(=O)c1cnccc1C(C)C | C | 1497 |

### CC(C)c1cnccc1C(=O)O

| ion formed | atom | deprotonation enthalpy (kJ/mol) |
| --- | --- | --- |
| CC(C)c1cnccc1C(=O)[O-] | O | 1391 |